# Isomers (calculated, gas phase, 298.15 K)

## C7H7F3N2O2S (±3 kJ/mol)

isomer	ΔH relative to the lowest isomer listed (kJ/mol)
Cc1ncc(C(F)(F)F)cc1S(N)(=O)=O	0
COCC(=O)Nc1sncc1C(F)(F)F	13
NS(=O)(=O)[C@@H](c1cccnc1)C(F)(F)F	17
Cc1nc(C(F)(F)F)cc(S(C)(=O)=O)n1	32
Cc1cc(S(C)(=O)=O)nc(C(F)(F)F)n1	35
CC(=O)[C@@](C)(Oc1nncs1)C(F)(F)F	97

## C12H23N (±1 kJ/mol)

isomer	ΔH relative to the lowest isomer listed (kJ/mol)
C[C@@]12CCCC[C@H]1CCC[C@H]2CN	0
C[C@@]12CCCC[C@@H]1CCC[C@@H]2CN	5
C[C@@]12CCCC[C@H]1CCC[C@@H]2CN	10
C[C@@]12CCCC[C@@H]1CCC[C@H]2CN	12

## C15H15NO (±3 kJ/mol)

isomer	ΔH relative to the lowest isomer listed (kJ/mol)
NC(=O)[C@@H](Cc1ccccc1)c1ccccc1	0
CC(=O)Nc1ccc2cccc(C3CC3)c2c1	70
O=C(NC1CCC1)c1cccc2ccccc12	78
CO/C=C/c1cccc(-c2ccc(N)cc2)c1	134

## C14H16N2S2 (±3 kJ/mol)

isomer	ΔH relative to the lowest isomer listed (kJ/mol)
Cc1cccc(/N=C/C2CCSSCC2)c1C#N	0
c1cc2cc(CS[C@@H]3CCCSC3)ccc2nn1	43
c1cc2ccc(S[C@@H]3CCCSCC3)cc2nn1	71

## C10H10OS2 (±2 kJ/mol)

isomer	ΔH relative to the lowest isomer listed (kJ/mol)
O[C@@H](Cc1cccs1)c1cccs1	0
CC#CCC(=O)SCc1cccs1	125
CC#CCSC(=O)Cc1cccs1	129
C#CCCC(=O)SCc1cccs1	133
C#CCCC(=S)OCc1cccs1	191

## C10H18O (±0.9 kJ/mol)

isomer	ΔH relative to the lowest isomer listed (kJ/mol)
CC(C)(C)[C@@H]1O[C@H]1C1CCC1	0
CC(C)(C)[C@@H]1O[C@@H]1C1CCC1	18

## C5H7NO5 (±0.9 kJ/mol)

isomer	ΔH relative to the lowest isomer listed (kJ/mol)
O=C(O)C/C=N\OC(=O)CO	0
O=C(O)C/C=N/OC(=O)CO	3

## C14H15FN4O3S2 (±1.4 kJ/mol)

isomer	ΔH relative to the lowest isomer listed (kJ/mol)
CC(=O)/C(=N\c1oc(F)cc1C)N1S[C@@](S)(C(=O)CN)C[C@@H]1C#N	0
CC(=O)/C(=N/c1oc(F)cc1C)N1S[C@@](S)(C(=O)CN)C[C@@H]1C#N	16
CC(=O)/C(=N\c1oc(F)cc1C)N1S[C@@](S)(C(=O)CN)C[C@H]1C#N	20
CC(=O)/C(=N/c1oc(F)cc1C)N1S[C@@](S)(C(=O)CN)C[C@H]1C#N	23